## Bond strengths (calculated, isolated molecules, 298.15 K, from a machine-learned potential, ±0.02 eV)

### CSCC#CCC(C)=O

bond: radicals formed, bond dissociation enthalpy (eV)
- C-S: [CH3] + CC(=O)CC#CC[S], 3.263
- C-S: C[S] + [CH2]C#CCC(C)=O, 2.654
- C-C: [CH2]SC + [C]#CCC(C)=O, 5.071
- C-C: [C]#CCSC + [CH2]C(C)=O, 5.137
- C-C: [CH2]C#CCSC + C[C]=O, 3.098
- C-C: CSCC#CC[C]=O + [CH3], 3.704
- C-H: [CH2]SCC#CCC(C)=O + [H], 4.121
- C-H: CS[CH]C#CCC(C)=O + [H], 3.633
- C-H: CSCC#C[CH]C(C)=O + [H], 3.605
- C-H: [CH2]C(=O)CC#CCSC + [H], 4.152

### CSCC#CCC(C)C

- C-S: [CH3] + CC(C)CC#CC[S], 3.258
- C-S: C[S] + [CH2]C#CCC(C)C, 2.646
- C-C: [CH2]SC + [C]#CCC(C)C, 5.035
- C-C: [C]#CCSC + [CH2]C(C)C, 5.453
- C-C: [CH2]C#CCSC + C[CH]C, 3.356
- C-C: C[CH]CC#CCSC + [CH3], 3.892
- C-H: [CH2]SCC#CCC(C)C + [H], 4.087
- C-H: CS[CH]C#CCC(C)C + [H], 3.641
- C-H: CSCC#C[CH]C(C)C + [H], 3.868
- C-H: CSCC#CC[C](C)C + [H], 4.243
- C-H: [CH2]C(C)CC#CCSC + [H], 4.423

### CSCC#CCC(F)(F)F

- C-S: [CH3] + FC(F)(F)CC#CC[S], 3.277
- C-S: C[S] + [CH2]C#CCC(F)(F)F, 2.666
- C-C: [CH2]SC + [C]#CCC(F)(F)F, 5.094
- C-C: [C]#CCSC + [CH2]C(F)(F)F, 5.457
- C-C: [CH2]C#CCSC + F[C](F)F, 3.805
- C-F: CSCC#CC[C](F)F + [F], 5.541
- C-H: [CH2]SCC#CCC(F)(F)F + [H], 4.112
- C-H: CS[CH]C#CCC(F)(F)F + [H], 3.571
- C-H: CSCC#C[CH]C(F)(F)F + [H], 3.951

### CSCC#CCC1CC1

- C-S: [CH3] + [S]CC#CCC1CC1, 3.257
- C-S: C[S] + [CH2]C#CCC1CC1, 2.645
- C-C: [CH2]SC + [C]#CCC1CC1, 5.038
- C-C: [C]#CCSC + [CH2]C1CC1, 5.296
- C-C: [CH2]C#CCSC + [CH]1CC1, 3.786
- C-H: [CH2]SCC#CCC1CC1 + [H], 4.081
- C-H: CS[CH]C#CCC1CC1 + [H], 3.579
- C-H: CSCC#C[CH]C1CC1 + [H], 3.719
- C-H: CSCC#CC[C]1CC1 + [H], 4.636
- C-H: CSCC#CCC1[CH]C1 + [H], 4.711

### CSCC#CCN(C)C

- C-S: [CH3] + CN(C)CC#CC[S], 3.261
- C-S: C[S] + [CH2]C#CCN(C)C, 2.652
- C-C: [CH2]SC + [C]#CCN(C)C, 5.010
- C-C: [C]#CCSC + [CH2]N(C)C, 5.041
- C-N: [CH2]C#CCSC + C[N]C, 2.941
- C-N: C[N]CC#CCSC + [CH3], 3.495
- C-H: [CH2]SCC#CCN(C)C + [H], 4.114
- C-H: CS[CH]C#CCN(C)C + [H], 3.631
- C-H: CSCC#C[CH]N(C)C + [H], 3.517
- C-H: [CH2]N(C)CC#CCSC + [H], 4.027

### CSCC#CCNC(C)=O

- C-S: [CH3] + CC(=O)NCC#CC[S], 3.275
- C-S: C[S] + [CH2]C#CCNC(C)=O, 2.666
- C-C: [CH2]SC + [C]#CCNC(C)=O, 5.079
- C-C: [C]#CCSC + [CH2]NC(C)=O, 5.062
- C-N: [CH2]C#CCSC + CC([NH])=O, 3.577
- C-N: CSCC#CC[NH] + C[C]=O, 4.196
- C-C: CSCC#CCN[C]=O + [CH3], 3.856
- C-H: [CH2]SCC#CCNC(C)=O + [H], 4.109
- C-H: CS[CH]C#CCNC(C)=O + [H], 3.559
- C-H: CSCC#C[CH]NC(C)=O + [H], 3.556
- N-H: CSCC#CC[N]C(C)=O + [H], 4.652
- C-H: [CH2]C(=O)NCC#CCSC + [H], 4.272

### CSCC#CCO

- C-S: [CH3] + OCC#CC[S], 3.266
- C-S: C[S] + [CH2]C#CCO, 2.644
- C-C: [CH2]SC + [C]#CCO, 5.044
- C-C: [C]#CCSC + [CH2]O, 5.180
- C-O: [CH2]C#CCSC + [OH], 3.489
- C-H: [CH2]SCC#CCO + [H], 4.105
- C-H: CS[CH]C#CCO + [H], 3.551
- C-H: CSCC#C[CH]O + [H], 3.605
- O-H: CSCC#CC[O] + [H], 4.603

### CSCC#CCOC(C)=O

- C-S: [CH3] + CC(=O)OCC#CC[S], 3.307
- C-S: C[S] + [CH2]C#CCOC(C)=O, 2.684
- C-C: [CH2]SC + [C]#CCOC(C)=O, 5.107
- C-C: [C]#CCSC + [CH2]OC(C)=O, 5.293
- C-O: [CH2]C#CCSC + CC([O])=O, 3.255
- C-O: CSCC#CC[O] + C[C]=O, 4.371
- C-C: CSCC#CCO[C]=O + [CH3], 4.108
- C-H: [CH2]SCC#CCOC(C)=O + [H], 4.115
- C-H: CS[CH]C#CCOC(C)=O + [H], 3.543
- C-H: CSCC#C[CH]OC(C)=O + [H], 3.808
- C-H: [CH2]C(=O)OCC#CCSC + [H], 4.320